A molecule relaxed and distorted: computed positions (Å); atoms in the order of the SMILES, hydrogens last

c1ccc([C@@H]2CS2)cc1

Relaxed:
17
positions
C -0.647 1.607 -1.823
C -0.858 0.236 -1.894
C -0.374 -0.596 -0.889
C 0.321 -0.064 0.196
C 0.869 -0.968 1.248
C 0.027 -2.044 1.818
S 0.376 -0.693 2.977
C 0.529 1.313 0.258
C 0.049 2.144 -0.745
H -1.027 2.255 -2.601
H -1.402 -0.188 -2.727
H -0.537 -1.664 -0.947
H 1.924 -1.196 1.155
H 0.491 -2.990 2.060
H -1.000 -2.096 1.485
H 1.051 1.730 1.109
H 0.210 3.211 -0.681

6.277 eV higher:
17
positions
C -0.857 1.662 -1.890
C -0.876 0.156 -1.769
C -0.447 -0.699 -0.903
C 0.308 -0.082 0.176
C 0.666 -1.098 1.052
C 0.004 -2.179 1.835
S 0.356 -0.515 2.927
C 0.534 1.173 0.182
C -0.062 2.131 -0.684
H -1.199 2.349 -2.686
H -1.456 -0.263 -2.611
H -0.544 -1.731 -0.836
H 2.006 -1.144 1.229
H 0.383 -3.043 2.178
H -1.158 -1.959 1.428
H 1.159 2.002 1.274
H 0.179 3.144 -0.702